Calculated heats of reaction (gas phase, 298.15 K, from a machine-learned potential, ±0.03 eV)

reaction	type	ΔH (eV)
CN=CS + ClCl (chlorine) ⇌ SC=NCCl + Cl (hydrogen chloride)	chlorination of a saturated carbon	-1.200
CCOC(=O)NCN + O (water) ⇌ CCO (ethanol) + NCNC(=O)O	hydrolysis of the C(=O)-O bond	0.177
COCOC(=O)C(N)[N+](=O)[O-] + C (methane) ⇌ COCOC(C)=O + NC[N+](=O)[O-]	exchange of groups with methane	0.077
CCOc1ccoc1C(F)F + ClCl (chlorine) ⇌ CCOc1ccoc1C(F)(F)Cl + Cl (hydrogen chloride)	chlorination of a saturated carbon	-1.190
CC(=O)CNc1cccc(CO)c1 + C#N (hydrogen cyanide) ⇌ CC(O)(C#N)CNc1cccc(CO)c1	addition of hydrogen cyanide to the carbonyl group	-0.486
OCCC(O)=S + ClCl (chlorine) ⇌ OC(=S)CC(O)Cl + Cl (hydrogen chloride)	chlorination of a saturated carbon	-1.344
CC(=O)ON1CCC(N)CC1=O + ClCl (chlorine) ⇌ CC(=O)ON1C(=O)CC(N)CC1Cl + Cl (hydrogen chloride)	chlorination of a saturated carbon	-1.274
CC(=O)CCC(O)C(O)CF + O (water) ⇌ CC(O)(O)CCC(O)C(O)CF	hydration of the carbonyl group	-0.231